**Bond lengths and angles (calculated, isolated molecules, atoms numbered as in the SMILES, hydrogens last)**

O=C(NCCC1(CCO)CCCC1)c1c[nH]nc1NO:

bond,length (Å)
O1=C2,1.232
C2-N3,1.342
N3-C4,1.454
C4-C5,1.524
C5-C6,1.533
C6-C7,1.531
C7-C8,1.531
C8-O9,1.414
C6-C10,1.536
C10-C11,1.534
C11-C12,1.548
C12-C13,1.539
C2-C14,1.475
C14:C15,1.379
C15:N16,1.342
N16:N17,1.347
N17:C18,1.326
C18-N19,1.407
N19-O20,1.449
C13-C6,1.539
C18:C14,1.419

angle,value (degrees)
O1-C2-N3,123.3
O1-C2-C14,120.1
N3-C2-C14,116.6
C2-N3-C4,121.3
N3-C4-C5,111.1
C4-C5-C6,115.5
C5-C6-C7,112.9
C5-C6-C10,111.4
C5-C6-C13,108.1
C7-C6-C10,111.0
C7-C6-C13,112.2
C10-C6-C13,100.6
C6-C7-C8,117.0
C7-C8-O9,113.4

N#CC[C@@H]1C(=O)NC(=O)[C@H]1Cc1ccccc1:

bond,length (Å)
N1#C2,1.156
C2-C3,1.462
C3-C4,1.525
C4-C5,1.520
C5=O6,1.204
C5-N7,1.381
N7-C8,1.386
C8=O9,1.203
C8-C10,1.524
C10-C11,1.534
C11-C12,1.505
C12:C13,1.396
C13:C14,1.391
C14:C15,1.390
C15:C16,1.391
C16:C17,1.391
C10-C4,1.532
C17:C12,1.397

angle,value (degrees)
N1-C2-C3,177.4
C2-C3-C4,110.9
C3-C4-C5,110.8
C3-C4-C10,116.6
C5-C4-C10,104.7
C4-C5-O6,127.2
C4-C5-N7,107.0
O6-C5-N7,125.8
C5-N7-C8,114.2
N7-C8-O9,125.0
N7-C8-C10,107.4
O9-C8-C10,127.6
C8-C10-C11,112.6
C8-C10-C4,103.8

Cl[C@@H]1CO[C@H](C2CC2)C1:

bond,length (Å)
Cl1-C2,1.778
C2-C3,1.518
C3-O4,1.418
O4-C5,1.440
C5-C6,1.504
C6-C7,1.499
C7-C8,1.507
C5-C9,1.531
C9-C2,1.517
C8-C6,1.498

angle,value (degrees)
Cl1-C2-C3,112.3
Cl1-C2-C9,113.8
C3-C2-C9,101.3
C2-C3-O4,104.3
C3-O4-C5,109.8
O4-C5-C6,110.7
O4-C5-C9,105.9
C6-C5-C9,113.4
C5-C6-C7,119.7
C5-C6-C8,120.2
C7-C6-C8,60.4
C6-C7-C8,59.8
C7-C8-C6,59.9
C5-C9-C2,102.0

CN(c1ncccc1NCC(=O)O)[C@@]12NCS[C@@H]1CCCS2:

bond,length (Å)
C1-N2,1.467
N2-C3,1.413
C3:N4,1.329
N4:C5,1.336
C5:C6,1.383
C6:C7,1.387
C7:C8,1.392
C8-N9,1.394
N9-C10,1.448
C10-C11,1.504
C11=O12,1.204
C11-O13,1.342
N2-C14,1.456
C14-N15,1.461
N15-C16,1.444
C16-S17,1.849
S17-C18,1.821
C18-C19,1.527
C19-C20,1.532
C20-C21,1.528
C21-S22,1.806
C8:C3,1.417
C18-C14,1.551
S22-C14,1.852

angle,value (degrees)
C1-N2-C3,111.6
C1-N2-C14,114.1
C3-N2-C14,120.0
N2-C3-N4,119.2
N2-C3-C8,119.0
N4-C3-C8,121.8
C3-N4-C5,119.9
N4-C5-C6,122.6
C5-C6-C7,118.0
C6-C7-C8,120.4
C7-C8-N9,119.4
C7-C8-C3,117.3
N9-C8-C3,123.3
C8-N9-C10,120.3

O=C(O)OB(O)[C@@H](c1cc(F)nnc1F)C(F)F:

bond,length (Å)
O1=C2,1.206
C2-O3,1.326
C2-O4,1.334
O4-B5,1.404
B5-O6,1.332
B5-C7,1.587
C7-C8,1.503
C8:C9,1.371
C9:C10,1.398
C10-F11,1.326
C10:N12,1.303
N12:N13,1.344
N13:C14,1.298
C14-F15,1.338
C7-C16,1.519
C16-F17,1.362
C16-F18,1.353
C14:C8,1.405

angle,value (degrees)
O1-C2-O3,124.8
O1-C2-O4,126.2
O3-C2-O4,109.0
C2-O4-B5,122.0
O4-B5-O6,124.1
O4-B5-C7,113.9
O6-B5-C7,122.0
B5-C7-C8,111.9
B5-C7-C16,111.9
C8-C7-C16,111.2
C7-C8-C9,124.3
C7-C8-C14,121.7
C9-C8-C14,114.0
C8-C9-C10,116.5